## Calculated isomers (gas phase, 298.15 K)

### C8H14N2O2 (±0.01 eV)

isomer: ΔH relative to the lowest isomer listed (eV)
- CN(C)CC(=O)O/N=C\C1CC1: 0.000
- CN(C)CC(=O)O/N=C/C1CC1: 0.007

### C8H16N2O (±0.009 eV)

- CC(=O)NC/C=C\CN(C)C: 0.000
- CC(=O)NC/C=C/CN(C)C: 0.023

### C10H15N3O2S4 (±0.013 eV)

- CSc1nccnc1S(=O)(=O)[C@]1(SC)CC[C@@H](N)S1: 0.000
- CSc1nccnc1S(=O)(=O)[C@]1(SC)CC[C@H](N)S1: 0.002

### C12H11F3O3 (±0.03 eV)

- O=C(/C=C(\O)OC(F)(F)F)CCc1ccccc1: 0.000
- CO/C(O)=C/C(=O)Cc1ccc(C(F)(F)F)cc1: 0.041
- O=C(/C=C(\O)CO)Cc1ccc(C(F)(F)F)cc1: 0.146
- COc1ccc(CC(=O)/C=C(\O)C(F)(F)F)cc1: 0.680